Distorted molecules, calculated positions (Å) and forces (eV/Å, ±0.009). Atoms in the order of the SMILES, hydrogens last

CSN[C@H](C(N)=O)C(=O)O:

Energy above the relaxed shape: 4.099 eV

18
positions, forces
C 1.925 -2.005 -0.675 -1.934 -0.322 6.941
S 1.976 -0.376 -1.239 -0.738 2.516 0.084
N 0.986 0.651 -0.043 1.507 -1.730 -1.106
C -0.434 0.265 -0.060 -0.550 -0.282 2.006
C -1.452 1.389 -0.285 13.646 4.333 -4.115
N -0.801 2.582 -0.817 7.076 -9.909 3.890
O -2.529 1.174 -0.129 -11.339 -1.096 1.345
C -0.850 -0.291 1.324 8.896 -3.198 3.601
O 0.186 -0.698 2.047 -4.925 1.770 -2.552
O -2.058 -0.511 1.662 0.256 -0.843 1.382
H 2.365 -2.069 0.532 -1.035 0.306 -3.233
H 0.892 -2.434 -0.499 0.983 0.531 -0.665
H 2.511 -2.692 -1.150 1.566 -1.352 -1.899
H 1.501 0.520 0.886 -1.742 -0.099 -1.427
H -0.765 -0.590 -0.700 0.805 0.774 -0.160
H -1.348 3.235 -1.041 -4.691 6.926 -2.255
H 0.371 2.497 -0.774 -4.598 0.491 -0.248
H -2.419 0.033 0.999 -3.181 1.185 -1.591

CC(=O)[C@@H]1C=C[C@@H](CCO)C=C1:

Energy above the relaxed shape: 11.240 eV

26
positions, forces
C -0.257 3.147 -0.015 -13.359 5.582 2.576
C -0.975 2.735 -1.178 -0.882 -8.425 -0.921
O -1.467 2.989 -2.243 0.771 2.019 1.242
C -0.918 0.965 -0.893 6.377 3.168 -6.734
C -1.645 0.238 -0.046 5.486 -2.524 6.580
C -0.944 -0.253 1.046 3.568 3.893 -7.408
C 0.561 -0.386 1.120 -0.753 -4.837 -0.071
C 0.919 -1.997 1.187 -15.302 3.137 0.798
C 0.180 -3.047 0.049 1.578 -0.347 10.014
O 1.057 -2.969 -0.824 4.882 3.198 -10.876
C 1.375 -0.101 0.014 2.622 2.321 -3.694
C 0.853 0.594 -1.011 -3.841 -0.403 2.648
H 0.641 3.179 -0.085 10.828 -0.306 -0.478
H -0.631 4.230 -0.218 1.223 -0.254 1.565
H -0.820 2.870 1.029 1.783 0.042 -2.816
H -1.089 0.584 -1.858 -0.783 0.145 -1.926
H -2.569 0.486 0.050 -6.246 0.485 0.376
H -1.411 -0.683 1.714 -4.486 -4.159 6.835
H 1.013 0.037 1.945 0.467 0.807 2.332
H 0.620 -2.286 2.180 -1.419 -0.085 0.989
H 1.723 -2.316 1.322 13.485 -3.707 0.343
H 0.098 -4.094 0.540 0.287 1.536 -0.893
H -0.711 -2.657 -0.015 -5.062 1.778 -1.412
H 1.010 -1.969 -1.394 0.080 -4.311 2.666
H 2.491 -0.444 0.023 -2.169 0.674 -0.013
H 1.269 0.753 -1.942 0.864 0.571 -1.723